Geometry and vibrations, computed (isolated molecules, Å, at the energy minimum)

**O=[N+]([O-])c1ccc(F)nn1, C4H2FN3O2**

12
O=[N+]([O-])c1ccc(F)nn1
O -2.732 -0.614 -0.597
C -0.574 0.164 -0.534
H -1.125 -1.175 1.064
F 3.029 0.497 0.913
O -2.103 0.731 -2.182
H 1.233 -0.981 2.048
C 1.797 0.359 0.456
C -0.346 -0.572 0.629
N -1.914 0.097 -1.169
N 0.295 0.928 -1.146
C 0.916 -0.467 1.154
N 1.524 1.032 -0.635

Frequencies (harmonic, cm-1): 20, 110, 228, 302, 369, 413, 433, 529, 535, 633, 656, 713, 792, 836, 870, 874, 1006, 1051, 1103, 1177, 1209, 1310, 1375, 1384, 1467, 1603, 1618, 1645, 3230, 3251
Zero-point energy: 184 kJ/mol
Entropy at 298.15 K (vibrations below 60 cm^-1 counted as 60): 365.2 J/(mol K)
Rotational constants (GHz): 4.121, 0.853, 0.706

**Brc1cccc(Cc2ccccc2)n1, C12H10BrN**

24
Brc1cccc(Cc2ccccc2)n1
C -1.311 -2.764 1.174
C 0.403 -1.112 0.907
C 1.492 -0.444 0.111
H 0.208 1.457 -3.955
H -1.860 -3.624 0.818
C 0.823 0.548 -2.112
C -1.628 -2.194 2.398
C -0.137 2.750 -2.277
C -0.283 -2.218 0.416
C 0.289 1.575 -2.884
H 0.585 1.970 0.946
H 1.975 -1.176 -0.535
C -0.875 -1.092 2.788
H -2.414 -2.578 3.027
H 1.159 -0.365 -2.589
N 0.105 -0.556 2.091
C 0.508 1.866 -0.128
H -0.550 3.551 -2.874
H 2.234 -0.058 0.809
Br -1.265 -0.280 4.456
C 0.939 0.683 -0.731
H -0.353 3.805 -0.419
C -0.026 2.893 -0.897
H -0.015 -2.637 -0.543

Frequencies (harmonic, cm-1): 14, 30, 52, 160, 168, 174, 251, 298, 332, 397, 410, 436, 470, 527, 573, 628, 647, 683, 711, 746, 767, 791, 845, 860, 878, 912, 931, 944, 989, 1003, 1005, 1007, 1019, 1050, 1093, 1106, 1142, 1160, 1173, 1196, 1200, 1226, 1258, 1286, 1324, 1343, 1367, 1443, 1471, 1484, 1489, 1532, 1604, 1628, 1633, 1653, 3061, 3116, 3168, 3180, 3188, 3192, 3197, 3206, 3208, 3229
Zero-point energy: 492 kJ/mol
Entropy at 298.15 K (vibrations below 60 cm^-1 counted as 60): 457.3 J/(mol K)
Rotational constants (GHz): 1.004, 0.257, 0.222

**CC[C@@H]1Cc2nc(C#N)cc(C(N)=O)c2C1, C12H13N3O**

29
CC[C@@H]1Cc2nc(C#N)cc(C(N)=O)c2C1
H -0.839 -2.590 -3.341
H -0.991 -0.390 1.492
C 0.977 0.566 1.435
H 1.234 -0.265 4.805
C 0.708 1.832 0.603
H 0.271 -1.495 1.004
C 1.254 -0.462 3.735
C -0.969 0.002 -2.774
C 0.934 0.793 2.936
C -0.058 -0.461 0.925
H -1.425 -0.439 -3.648
C -1.369 -2.099 -1.408
H 1.971 0.195 1.163
H 0.534 -1.255 3.531
H -0.044 2.461 1.091
H 1.640 1.585 3.198
C 0.139 1.288 -0.674
H -1.630 -3.821 -2.435
O -1.760 -2.515 -0.335
C -0.304 -0.030 -0.490
C -0.618 2.031 -4.081
N -1.382 -2.853 -2.541
H 2.245 -0.840 3.482
H 1.591 2.446 0.436
N 0.051 1.970 -1.807
C -0.505 1.311 -2.837
H -0.060 1.162 3.204
N -0.726 2.568 -5.101
C -0.869 -0.696 -1.567

Frequencies (harmonic, cm-1): 47, 57, 88, 105, 116, 118, 146, 194, 220, 241, 274, 314, 345, 349, 369, 408, 430, 442, 467, 498, 558, 581, 595, 621, 654, 685, 749, 772, 788, 798, 857, 902, 910, 926, 950, 981, 984, 1040, 1078, 1098, 1132, 1138, 1153, 1181, 1210, 1235, 1253, 1272, 1282, 1308, 1327, 1343, 1369, 1399, 1404, 1418, 1421, 1465, 1473, 1486, 1496, 1509, 1515, 1618, 1622, 1640, 1761, 2286, 3012, 3022, 3028, 3034, 3037, 3064, 3110, 3114, 3118, 3121, 3204, 3600, 3735
Zero-point energy: 614 kJ/mol
Entropy at 298.15 K (vibrations below 60 cm^-1 counted as 60): 507.8 J/(mol K)
Rotational constants (GHz): 0.737, 0.372, 0.253

**CCC(=O)/C=C/[C@@H](O)C(F)(F)F, C7H9F3O2**

21
CCC(=O)/C=C/[C@@H](O)C(F)(F)F
F -3.521 -1.071 1.346
H 0.048 0.755 -1.116
H -0.984 -0.275 1.570
C -1.041 0.167 0.583
O -2.306 1.122 -1.190
F -4.553 -0.220 -0.350
H 3.842 -1.448 0.389
H 2.364 -0.468 -1.407
F -2.935 -1.606 -0.659
C 3.885 -0.390 0.141
C -3.351 -0.605 0.107
H 4.086 0.152 1.062
H 2.615 1.126 -0.757
C 2.579 0.068 -0.478
O 1.486 -0.591 1.543
H 4.712 -0.228 -0.547
C 0.075 0.320 -0.127
H -2.820 1.299 0.812
C 1.388 -0.116 0.430
H -3.177 1.427 -1.451
C -2.392 0.582 0.102

Frequencies (harmonic, cm-1): 28, 55, 66, 76, 123, 142, 208, 218, 243, 274, 275, 325, 336, 411, 456, 523, 539, 590, 614, 692, 714, 787, 838, 901, 902, 970, 1013, 1019, 1063, 1093, 1147, 1169, 1184, 1214, 1235, 1284, 1295, 1320, 1337, 1388, 1403, 1424, 1432, 1462, 1501, 1508, 1701, 1762, 3014, 3025, 3056, 3059, 3135, 3138, 3183, 3200, 3842
Zero-point energy: 412 kJ/mol
Entropy at 298.15 K (vibrations below 60 cm^-1 counted as 60): 474.0 J/(mol K)
Rotational constants (GHz): 2.241, 0.372, 0.349

**CCC(=O)/C=C\[C@@H](O)C(F)(F)F, C7H9F3O2**

21
CCC(=O)/C=C\[C@@H](O)C(F)(F)F
C -0.880 -1.298 0.391
H -1.259 2.566 0.063
C 0.107 0.993 0.401
H -1.670 -1.957 0.729
H 1.673 3.299 0.630
O 1.205 0.688 -0.039
C 0.738 3.421 0.088
C -0.302 2.433 0.576
F 0.629 -3.783 -1.835
F -1.426 -3.160 -1.634
F -0.422 -4.123 0.013
C 0.182 -1.892 -0.503
H -0.522 2.575 1.638
H 1.764 -1.171 0.239
H -1.708 0.322 1.425
C -0.898 -0.021 0.795
H 0.951 3.267 -0.968
H 0.387 4.441 0.226
O 1.410 -2.066 0.153
C -0.252 -3.260 -0.990
H 0.296 -1.274 -1.398

Frequencies (harmonic, cm-1): 31, 62, 80, 87, 126, 169, 207, 224, 249, 276, 341, 355, 421, 457, 502, 552, 580, 588, 599, 676, 727, 753, 823, 842, 912, 1001, 1008, 1044, 1069, 1096, 1142, 1157, 1159, 1226, 1243, 1286, 1288, 1315, 1348, 1385, 1425, 1444, 1460, 1490, 1502, 1509, 1671, 1736, 3029, 3042, 3058, 3063, 3138, 3140, 3170, 3189, 3732
Zero-point energy: 414 kJ/mol
Entropy at 298.15 K (vibrations below 60 cm^-1 counted as 60): 463.0 J/(mol K)
Rotational constants (GHz): 2.276, 0.412, 0.393

**CSc1cnc([N+](=O)[O-])cn1, C5H5N3O2S**

16
CSc1cnc([N+](=O)[O-])cn1
C -0.698 0.160 1.108
H -0.388 -2.903 -1.367
H 2.106 1.223 -1.146
C 1.300 0.925 -0.488
H -1.486 -1.803 -2.228
H -0.384 -2.859 -3.149
C 0.129 1.227 1.395
C -0.508 -2.272 -2.242
C 0.471 -0.170 -0.811
S 0.784 -1.024 -2.297
N -0.523 -0.549 -0.013
N 1.124 1.622 0.617
O 0.661 2.929 2.865
O -1.008 1.625 3.348
H -1.498 -0.128 1.772
N -0.082 1.997 2.636

Frequencies (harmonic, cm-1): 33, 69, 88, 150, 171, 244, 282, 307, 387, 419, 490, 529, 538, 636, 721, 742, 788, 792, 878, 931, 966, 984, 992, 1034, 1136, 1197, 1244, 1300, 1354, 1362, 1380, 1466, 1475, 1482, 1567, 1591, 1632, 3066, 3167, 3171, 3185, 3234
Zero-point energy: 282 kJ/mol
Entropy at 298.15 K (vibrations below 60 cm^-1 counted as 60): 418.6 J/(mol K)
Rotational constants (GHz): 3.223, 0.491, 0.427